Molecules relaxed and distorted: calculated positions (Å); atoms in the order of the SMILES, hydrogens last

## C=C[C@@H](OC/C=C\P(C)C)C(=C)C

Relaxed:
atom x y z
C1 4.042 0.555 -1.297
C2 3.436 -0.194 -0.379
C3 1.953 -0.205 -0.172
O4 1.575 -1.580 -0.125
C5 0.173 -1.778 -0.013
C6 -0.551 -1.316 -1.242
C7 -1.677 -0.593 -1.267
P8 -2.589 -0.016 0.200
C9 -4.226 -0.750 -0.212
C10 -2.926 1.705 -0.357
C11 1.547 0.520 1.091
C12 0.789 1.614 1.017
C13 2.026 -0.056 2.389
H14 3.475 1.192 -1.963
H15 5.116 0.555 -1.403
H16 4.011 -0.836 0.277
H17 1.468 0.289 -1.022
H18 -0.228 -1.284 0.875
H19 0.052 -2.855 0.105
H20 -0.094 -1.622 -2.178
H21 -2.105 -0.344 -2.236
H22 -4.522 -0.539 -1.241
H23 -4.191 -1.828 -0.065
H24 -4.977 -0.340 0.464
H25 -2.016 2.298 -0.286
H26 -3.676 2.152 0.297
H27 -3.292 1.733 -1.385
H28 0.496 2.161 1.904
H29 0.452 1.992 0.060
H30 3.115 -0.049 2.439
H31 1.639 0.513 3.233
H32 1.708 -1.095 2.488

188.7 kJ/mol higher:
atom x y z
C1 4.042 0.568 -1.274
C2 3.511 -0.209 -0.307
C3 1.986 -0.174 -0.118
O4 1.581 -1.568 -0.057
C5 0.229 -1.750 -0.035
C6 -0.555 -1.301 -1.266
C7 -1.710 -0.643 -1.181
P8 -2.527 -0.055 0.169
C9 -4.234 -0.773 -0.130
C10 -2.984 1.700 -0.361
C11 1.567 0.563 1.100
C12 0.843 1.600 0.955
C13 1.943 -0.003 2.404
H14 3.503 1.176 -1.945
H15 5.060 0.476 -1.381
H16 4.070 -0.845 0.258
H17 1.526 0.231 -1.031
H18 -0.205 -1.281 0.885
H19 0.035 -2.866 0.135
H20 -0.102 -1.622 -2.120
H21 -2.136 -0.330 -2.223
H22 -4.561 -0.496 -1.186
H23 -4.202 -1.880 -0.014
H24 -4.938 -0.388 0.513
H25 -2.037 2.393 -0.322
H26 -3.727 2.177 0.255
H27 -3.367 1.815 -1.381
H28 0.448 2.137 1.946
H29 0.456 1.952 0.062
H30 3.173 -0.055 2.372
H31 1.612 0.485 3.282
H32 1.700 -1.050 2.393

## CC[C@@H]1CCC=C[C@H]1CO

Relaxed:
atom x y z
C1 0.300 2.401 -1.747
C2 -0.646 1.369 -1.147
C3 0.048 0.332 -0.266
C4 0.938 -0.599 -1.084
C5 1.705 -1.566 -0.193
C6 0.776 -2.259 0.759
C7 -0.440 -1.788 1.040
C8 -0.981 -0.475 0.539
C9 -1.507 0.311 1.743
O10 -0.488 0.616 2.681
H11 1.024 1.945 -2.420
H12 0.853 2.916 -0.960
H13 -0.249 3.151 -2.315
H14 -1.404 1.892 -0.560
H15 -1.181 0.846 -1.945
H16 0.683 0.859 0.454
H17 0.309 -1.170 -1.776
H18 1.637 -0.021 -1.689
H19 2.479 -1.030 0.364
H20 2.227 -2.310 -0.799
H21 1.102 -3.191 1.206
H22 -1.089 -2.354 1.701
H23 -1.849 -0.681 -0.103
H24 -1.920 1.268 1.433
H25 -2.310 -0.261 2.220
H26 -0.014 -0.200 2.866

61.9 kJ/mol higher:
atom x y z
C1 0.300 2.401 -1.747
C2 -0.646 1.369 -1.147
C3 0.048 0.332 -0.266
C4 0.938 -0.599 -1.084
C5 1.705 -1.566 -0.193
C6 0.776 -2.259 0.759
C7 -0.518 -1.855 1.120
C8 -0.981 -0.475 0.539
C9 -1.507 0.311 1.743
O10 -0.488 0.616 2.681
H11 1.024 1.945 -2.420
H12 0.853 2.916 -0.960
H13 -0.249 3.151 -2.315
H14 -1.404 1.892 -0.560
H15 -1.181 0.846 -1.945
H16 0.683 0.859 0.454
H17 0.309 -1.170 -1.776
H18 1.637 -0.021 -1.689
H19 2.479 -1.030 0.364
H20 2.227 -2.310 -0.799
H21 1.102 -3.191 1.206
H22 -1.089 -2.354 1.701
H23 -1.849 -0.681 -0.103
H24 -1.920 1.268 1.433
H25 -2.310 -0.261 2.220
H26 -0.014 -0.200 2.866